Computed effects of one substituent (isolated molecules, 298.15 K, from a machine-learned potential, ±0.6 kcal/mol)

Bond dissociation enthalpy:

substituent  molecule                  product                           bond dissociation enthalpy (kcal/mol)
phenyl       N#Cc1nc(-c2ccccc2)co1     N#Cc1nc(-c2ccccc2)[c]o1 + [H]     121.6
benzyl       N#Cc1nc(Cc2ccccc2)co1     N#Cc1nc(Cc2ccccc2)[c]o1 + [H]     122.5
acetyl       CC(=O)c1coc(C#N)n1        CC(=O)c1[c]oc(C#N)n1 + [H]        123.1
bromo        N#Cc1nc(Br)co1            N#Cc1nc(Br)[c]o1 + [H]            123.7
nitro        N#Cc1nc([N+](=O)[O-])co1  N#Cc1nc([N+](=O)[O-])[c]o1 + [H]  124.7

Hydrogenation of the C=O bond with [H][H]:

substituent  molecule             product             reaction enthalpy (kcal/mol)
amino        N#CCC(=O)CN          N#CCC(O)CN          -19.5
vinyl        C=CCC(=O)CC#N        C=CCC(O)CC#N        -18.2
benzyl       N#CCC(=O)CCc1ccccc1  N#CCC(O)CCc1ccccc1  -16.8
methyl       CCC(=O)CC#N          CCC(O)CC#N          -16.7
tert-butyl   CC(C)(C)CC(=O)CC#N   CC(C)(C)CC(O)CC#N   -15.9

Imine formation with methylamine with CN:

substituent     molecule         product               reaction enthalpy (kcal/mol)
bromo           CN(C)CC(=O)CBr   CN=C(CBr)CN(C)C + O   -2.4
vinyl           C=CCC(=O)CN(C)C  C=CCC(CN(C)C)=NC + O  -1.0
H               CC(=O)CN(C)C     CN=C(C)CN(C)C + O     -1.0
2-hydroxyethyl  CN(C)CC(=O)CCCO  CN=C(CCCO)CN(C)C + O  -0.5
methyl          CCC(=O)CN(C)C    CCC(CN(C)C)=NC + O    0.2